# Bonds broken and formed (computed, isolated molecules, 298.15 K, bond dissociation enthalpies in kJ/mol, ±3 kJ/mol)

O=Cc1c[nH]c(-c2ccccc2)n1 + CCl → CC(=O)c1c[nH]c(-c2ccccc2)n1 + Cl; broken C-H in O=Cc1c[nH]c(-c2ccccc2)n1 385.9, C-Cl in CCl 349.7; formed C-C in CC(=O)c1c[nH]c(-c2ccccc2)n1 367.5, H-Cl in Cl 431.1; ΔH 735.6 - 798.6 = -63.0 kJ/mol